**Conformers, computed (isolated molecules, atoms numbered as in the SMILES, hydrogens last, from a machine-learned potential, ±0.4 kJ/mol)**

C/N=C(\CC(=O)OC)c1ccc(C#N)cc1

conformer: shape | energy above the lowest (kJ/mol)
1: N2-C3-C4-C5 101°; C3-C4-C5-O6 114°; C4-C5-O7-C8 179°; N2-C3-C9-C10 -171° | 0.00
2: N2-C3-C4-C5 101°; C3-C4-C5-O6 111°; C4-C5-O7-C8 178°; N2-C3-C9-C10 10° | 0.00
3: N2-C3-C4-C5 99°; C3-C4-C5-O6 108°; C4-C5-O7-C8 178°; N2-C3-C9-C10 12° | 0.08
4: N2-C3-C4-C5 -102°; C3-C4-C5-O6 -118°; C4-C5-O7-C8 -179°; N2-C3-C9-C10 -9° | 0.08

C/N=C(/CC(=O)OC)c1ccc(C)cc1

1: N2-C3-C4-C5 -111°; C3-C4-C5-O6 16°; C4-C5-O7-C8 -177°; N2-C3-C9-C10 66° | 0.00
2: N2-C3-C4-C5 -114°; C3-C4-C5-O6 20°; C4-C5-O7-C8 -177°; N2-C3-C9-C10 66° | 0.01
3: N2-C3-C4-C5 110°; C3-C4-C5-O6 -15°; C4-C5-O7-C8 177°; N2-C3-C9-C10 -68° | 0.05
4: N2-C3-C4-C5 -110°; C3-C4-C5-O6 13°; C4-C5-O7-C8 -178°; N2-C3-C9-C10 -108° | 0.09

C/N=C(\CC(=O)OC)c1ccc(C)cc1

1: N2-C3-C4-C5 103°; C3-C4-C5-O6 125°; C4-C5-O7-C8 179°; N2-C3-C9-C10 7° | 0.00
2: N2-C3-C4-C5 104°; C3-C4-C5-O6 122°; C4-C5-O7-C8 179°; N2-C3-C9-C10 -177° | 0.15
3: N2-C3-C4-C5 -94°; C3-C4-C5-O6 54°; C4-C5-O7-C8 180°; N2-C3-C9-C10 168° | 1.82
4: N2-C3-C4-C5 -77°; C3-C4-C5-O6 125°; C4-C5-O7-C8 179°; N2-C3-C9-C10 159° | 4.05

C/N=C(/CC(=O)OC)c1ccncc1

1: N2-C3-C4-C5 109°; C3-C4-C5-O6 -12°; C4-C5-O7-C8 178°; N2-C3-C9-C10 -76° | 0.00
2: N2-C3-C4-C5 111°; C3-C4-C5-O6 -14°; C4-C5-O7-C8 178°; N2-C3-C9-C10 100° | 0.06

C/N=C(\CC(C)(C)C)C(=O)O

1: N2-C3-C4-C5 92°; C3-C4-C5-C6 57°; N2-C3-C9-O10 173°; C3-C9-O11-H26 2°; hydrogen bond O11-H···N2 1.92 Å | 0.00
2: N2-C3-C4-C5 98°; C3-C4-C5-C6 176°; N2-C3-C9-O10 170°; C3-C9-O11-H26 3°; hydrogen bond O11-H···N2 1.93 Å | 3.86
3: N2-C3-C4-C5 102°; C3-C4-C5-C6 -65°; N2-C3-C9-O10 149°; C3-C9-O11-H26 178° | 22.82

C/N=C(/CC(C)(C)C)C(C)=O

1: N2-C3-C4-C5 -106°; C3-C4-C5-C6 -71°; N2-C3-C9-C10 -125° | 0.00
2: N2-C3-C4-C5 99°; C3-C4-C5-C6 -64°; N2-C3-C9-C10 -56° | 1.61